A relaxed molecule: computed positions (Å); atoms in the order of the SMILES, hydrogens last

O1: at (1.947, -1.875, 0.091)
B2: at (0.854, -1.546, 0.835)
O3: at (0.394, -2.473, 1.732)
C4: at (0.206, -0.154, 0.615)
C5: at (1.111, 1.016, 0.251)
C6: at (0.220, 0.422, -0.789)
C7: at (-0.921, 1.205, -1.315)
C8: at (-2.156, 1.142, -0.829)
Cl9: at (-3.451, 2.097, -1.459)
H10: at (2.272, -2.753, 0.299)
H11: at (-0.374, -2.179, 2.220)
H12: at (-0.650, 0.120, 1.216)
H13: at (2.170, 0.820, 0.181)
H14: at (0.830, 1.981, 0.644)
H15: at (0.726, -0.187, -1.527)
H16: at (-0.722, 1.866, -2.150)
H17: at (-2.453, 0.500, -0.014)

Bonds of each atom but hydrogen, with their lengths:
O1: B2 1.363, H10 0.959
B2: O1 1.363, O3 1.370, C4 1.551
O3: B2 1.370, H11 0.956
C4: B2 1.551, C5 1.523, C6 1.518, H12 1.081
C5: C4 1.523, C6 1.493, H13 1.079, H14 1.079
C6: C4 1.518, C5 1.493, C7 1.480, H15 1.082
C7: C6 1.480, C8 1.329, H16 1.083
C8: C7 1.329, Cl9 1.728, H17 1.079
Cl9: C8 1.728

Double bond: C7=C8

SMILES: OB(O)[C@H]1C[C@@H]1/C=C/Cl